Computed bond dissociation enthalpies (gas phase, 298.15 K, machine-learned potential, ±2 kJ/mol)

**O=C(O)c1ccc2c(F)c[nH]c2c1**

bond	radicals formed	bond dissociation enthalpy (kJ/mol)
C-F	O=C(O)c1ccc2[c]c[nH]c2c1 + [F] (fluorine atom)	533
C-H	O=C(O)c1ccc2c(F)[c][nH]c2c1 + [H] (hydrogen atom)	507
C-H	O=C(O)c1[c]c2[nH]cc(F)c2cc1 + [H] (hydrogen atom)	481
C-H	O=C(O)c1[c]cc2c(F)c[nH]c2c1 + [H] (hydrogen atom)	479
C-H	O=C(O)c1c[c]c2c(F)c[nH]c2c1 + [H] (hydrogen atom)	478
C-O	O=[C]c1ccc2c(F)c[nH]c2c1 + [OH] (hydroxyl radical)	457
O-H	[O]C(=O)c1ccc2c(F)c[nH]c2c1 + [H] (hydrogen atom)	457
C-C	O=[C]O + Fc1c[nH]c2c[c]ccc12	452
N-H	O=C(O)c1ccc2c(c1)[N]C=C2F + [H] (hydrogen atom)	374

**O=C(O)c1ccc2c(O)c[nH]c2c1**

bond	radicals formed	bond dissociation enthalpy (kJ/mol)
C-H	O=C(O)c1[c]c2[nH]cc(O)c2cc1 + [H] (hydrogen atom)	480
C-H	O=C(O)c1[c]cc2c(O)c[nH]c2c1 + [H] (hydrogen atom)	479
C-H	O=C(O)c1ccc2c(O)[c][nH]c2c1 + [H] (hydrogen atom)	475
C-H	O=C(O)c1c[c]c2c(O)c[nH]c2c1 + [H] (hydrogen atom)	473
C-O	O=C(O)c1ccc2[c]c[nH]c2c1 + [OH] (hydroxyl radical)	472
C-O	O=[C]c1ccc2c(O)c[nH]c2c1 + [OH] (hydroxyl radical)	456
O-H	[O]C(=O)c1ccc2c(O)c[nH]c2c1 + [H] (hydrogen atom)	456
C-C	O=[C]O + Oc1c[nH]c2c[c]ccc12	454
N-H	O=C(O)c1ccc2c(c1)[N]C=C2O + [H] (hydrogen atom)	355
O-H	[O]c1c[nH]c2cc(C(=O)O)ccc12 + [H] (hydrogen atom)	318

**O=C(O)c1ccc2c(S)c[nH]c2c1**

bond	radicals formed	bond dissociation enthalpy (kJ/mol)
C-H	O=C(O)c1ccc2c(S)[c][nH]c2c1 + [H] (hydrogen atom)	503
C-H	O=C(O)c1[c]c2[nH]cc(S)c2cc1 + [H] (hydrogen atom)	485
C-H	O=C(O)c1c[c]c2c(S)c[nH]c2c1 + [H] (hydrogen atom)	478
C-H	O=C(O)c1[c]cc2c(S)c[nH]c2c1 + [H] (hydrogen atom)	478
C-O	O=[C]c1ccc2c(S)c[nH]c2c1 + [OH] (hydroxyl radical)	458
O-H	[O]C(=O)c1ccc2c(S)c[nH]c2c1 + [H] (hydrogen atom)	457
C-C	O=[C]O + Sc1c[nH]c2c[c]ccc12	453
C-S	O=C(O)c1ccc2[c]c[nH]c2c1 + [SH] (sulfanyl radical)	399
N-H	O=C(O)c1ccc2c(c1)[N]C=C2S + [H] (hydrogen atom)	368
S-H	O=C(O)c1ccc2c([S])c[nH]c2c1 + [H] (hydrogen atom)	315

**O=Cc1c[nH]c2cc(Br)ccc12**

bond	radicals formed	bond dissociation enthalpy (kJ/mol)
C-H	O=Cc1[c][nH]c2cc(Br)ccc12 + [H] (hydrogen atom)	501
C-H	O=Cc1c[nH]c2[c]c(Br)ccc12 + [H] (hydrogen atom)	481
C-H	O=Cc1c[nH]c2cc(Br)c[c]c12 + [H] (hydrogen atom)	480
C-H	O=Cc1c[nH]c2cc(Br)[c]cc12 + [H] (hydrogen atom)	478
C-C	[CH]=O (formyl radical) + Brc1ccc2[c]c[nH]c2c1	454
N-H	O=CC1=C[N]c2cc(Br)ccc21 + [H] (hydrogen atom)	395
C-H	O=[C]c1c[nH]c2cc(Br)ccc12 + [H] (hydrogen atom)	377
C-Br	O=Cc1c[nH]c2c[c]ccc12 + [Br] (bromine atom)	344

**O=Cc1c[nH]c2cc(C(=O)O)ccc12**

bond	radicals formed	bond dissociation enthalpy (kJ/mol)
C-H	O=Cc1[c][nH]c2cc(C(=O)O)ccc12 + [H] (hydrogen atom)	500
C-H	O=Cc1c[nH]c2[c]c(C(=O)O)ccc12 + [H] (hydrogen atom)	481
C-H	O=Cc1c[nH]c2cc(C(=O)O)c[c]c12 + [H] (hydrogen atom)	480
C-H	O=Cc1c[nH]c2cc(C(=O)O)[c]cc12 + [H] (hydrogen atom)	478
C-O	O=[C]c1ccc2c(C=O)c[nH]c2c1 + [OH] (hydroxyl radical)	458
O-H	[O]C(=O)c1ccc2c(C=O)c[nH]c2c1 + [H] (hydrogen atom)	458
C-C	[CH]=O (formyl radical) + O=C(O)c1ccc2[c]c[nH]c2c1	453
C-C	O=Cc1c[nH]c2c[c]ccc12 + O=[C]O	451
N-H	O=CC1=C[N]c2cc(C(=O)O)ccc21 + [H] (hydrogen atom)	402
C-H	O=[C]c1c[nH]c2cc(C(=O)O)ccc12 + [H] (hydrogen atom)	377

**O=Cc1c[nH]c2cc(C(F)(F)F)ccc12**

bond	radicals formed	bond dissociation enthalpy (kJ/mol)
C-H	O=Cc1[c][nH]c2cc(C(F)(F)F)ccc12 + [H] (hydrogen atom)	501
C-F	O=Cc1c[nH]c2cc([C](F)F)ccc12 + [F] (fluorine atom)	500
C-H	O=Cc1c[nH]c2[c]c(C(F)(F)F)ccc12 + [H] (hydrogen atom)	482
C-H	O=Cc1c[nH]c2cc(C(F)(F)F)c[c]c12 + [H] (hydrogen atom)	481
C-H	O=Cc1c[nH]c2cc(C(F)(F)F)[c]cc12 + [H] (hydrogen atom)	479
C-C	O=Cc1c[nH]c2c[c]ccc12 + F[C](F)F	465
C-C	[CH]=O (formyl radical) + FC(F)(F)c1ccc2[c]c[nH]c2c1	453
N-H	O=CC1=C[N]c2cc(C(F)(F)F)ccc21 + [H] (hydrogen atom)	403
C-H	O=[C]c1c[nH]c2cc(C(F)(F)F)ccc12 + [H] (hydrogen atom)	378

**O=Cc1c[nH]c2cc(CO)ccc12**

bond	radicals formed	bond dissociation enthalpy (kJ/mol)
C-H	O=Cc1[c][nH]c2cc(CO)ccc12 + [H] (hydrogen atom)	499
C-H	O=Cc1c[nH]c2cc(CO)c[c]c12 + [H] (hydrogen atom)	480
C-H	O=Cc1c[nH]c2[c]c(CO)ccc12 + [H] (hydrogen atom)	478
C-H	O=Cc1c[nH]c2cc(CO)[c]cc12 + [H] (hydrogen atom)	473
C-C	[CH]=O (formyl radical) + OCc1ccc2[c]c[nH]c2c1	454
O-H	[O]Cc1ccc2c(C=O)c[nH]c2c1 + [H] (hydrogen atom)	436
C-C	O=Cc1c[nH]c2c[c]ccc12 + [CH2]O	416
N-H	O=CC1=C[N]c2cc(CO)ccc21 + [H] (hydrogen atom)	394
C-H	O=[C]c1c[nH]c2cc(CO)ccc12 + [H] (hydrogen atom)	376
C-H	O=Cc1c[nH]c2cc([CH]O)ccc12 + [H] (hydrogen atom)	345
C-O	[CH2]c1ccc2c(C=O)c[nH]c2c1 + [OH] (hydroxyl radical)	338

**O=Cc1c[nH]c2cc(Cc3ccccc3)ccc12**

bond	radicals formed	bond dissociation enthalpy (kJ/mol)
C-H	O=Cc1[c][nH]c2cc(Cc3ccccc3)ccc12 + [H] (hydrogen atom)	500
C-H	O=Cc1c[nH]c2cc(Cc3ccccc3)c[c]c12 + [H] (hydrogen atom)	478
C-H	O=Cc1c[nH]c2[c]c(Cc3ccccc3)ccc12 + [H] (hydrogen atom)	477
C-H	O=Cc1c[nH]c2cc(Cc3cc[c]cc3)ccc12 + [H] (hydrogen atom)	472
C-H	O=Cc1c[nH]c2cc(Cc3ccccc3)[c]cc12 + [H] (hydrogen atom)	472
C-H	O=Cc1c[nH]c2cc(Cc3[c]cccc3)ccc12 + [H] (hydrogen atom)	472
C-H	O=Cc1c[nH]c2cc(Cc3c[c]ccc3)ccc12 + [H] (hydrogen atom)	471
C-C	[CH]=O (formyl radical) + [c]1c[nH]c2cc(Cc3ccccc3)ccc12	456
N-H	O=CC1=C[N]c2cc(Cc3ccccc3)ccc21 + [H] (hydrogen atom)	393
C-C	O=Cc1c[nH]c2c[c]ccc12 + [CH2]c1ccccc1 (benzyl radical)	382
C-C	[CH2]c1ccc2c(C=O)c[nH]c2c1 + [c]1ccccc1 (phenyl radical)	378
C-H	O=[C]c1c[nH]c2cc(Cc3ccccc3)ccc12 + [H] (hydrogen atom)	376
C-H	O=Cc1c[nH]c2cc([CH]c3ccccc3)ccc12 + [H] (hydrogen atom)	348